# Bond dissociation enthalpies of CCc1cc(S)n[nH]1, calculated (isolated molecules, 298.15 K, from a machine-learned potential, ±1.9 kJ/mol)

bond	radicals formed	bond dissociation enthalpy (kJ/mol)
C-C	methyl radical ([CH3]) + [CH2]c1cc(S)n[nH]1	323.9
C-C	ethyl radical ([CH2]C) + Sc1c[c][nH]n1	460.3
C-S	CCc1c[c]n[nH]1 + sulfanyl radical ([SH])	385.3
C-H	[CH2]Cc1cc(S)n[nH]1 + hydrogen atom ([H])	424.0
C-H	C[CH]c1cc(S)n[nH]1 + hydrogen atom ([H])	365.0
C-H	CCc1[c]c(S)n[nH]1 + hydrogen atom ([H])	506.4
S-H	CCc1cc([S])n[nH]1 + hydrogen atom ([H])	336.7
N-H	CCC1=CC(S)=N[N]1 + hydrogen atom ([H])	403.8